Conformers (calculated, gas phase, atoms numbered as in the SMILES, hydrogens last, from a machine-learned potential, ±0.4 kJ/mol):

**C#C[C@H]1O[C@@](NC(=O)c2csnn2)(S(C)(=O)=O)C[C@H]2CCN[C@@H]21**

{"conformer": "1", "shape": "O4-C5-N6-C7 56°; C5-N6-C7-O8 -9°; N6-C7-C9-C10 -180°; O4-C5-S14-C15 -27°; C2 on C3 equatorial; N6 on C5 axial; S14 on C5 equatorial; C20 on C19 equatorial; N22 on C23 equatorial", "relative_energy_kj_per_mol": 0.0}
{"conformer": "2", "shape": "O4-C5-N6-C7 -146°; C5-N6-C7-O8 12°; N6-C7-C9-C10 178°; O4-C5-S14-C15 45°; C2 on C3 equatorial; N6 on C5 axial; S14 on C5 equatorial; C20 on C19 equatorial; N22 on C23 equatorial", "relative_energy_kj_per_mol": 0.0}
{"conformer": "3", "shape": "O4-C5-N6-C7 -52°; C5-N6-C7-O8 1°; N6-C7-C9-C10 -180°; O4-C5-S14-C15 -43°; hydrogen bond N6-H···O17 2.21 Å", "relative_energy_kj_per_mol": 15.7}
{"conformer": "4", "shape": "O4-C5-N6-C7 -155°; C5-N6-C7-O8 2°; N6-C7-C9-C10 178°; O4-C5-S14-C15 180°; C2 on C3 equatorial; N6 on C5 axial; S14 on C5 equatorial; C20 on C19 equatorial; N22 on C23 equatorial", "relative_energy_kj_per_mol": 18.1}

**C#C[C@H]1O[C@]([Si](C)(C)C)(S(N)(=O)=O)N[C@@H](C(=O)n2ccnn2)[C@@H]1F**

{"conformer": "1", "shape": "O4-C5-Si6-C7 -40°; O4-C5-S10-N11 -165°; C5-S10-N11-H36 63°; N14-C15-C16-O17 99°; C15-C16-N18-C19 178°; C2 on C3 equatorial; Si6 on C5 equatorial; S10 on C5 axial; C16 on C15 equatorial; F24 on C23 equatorial; hydrogen bond N11-H···N22 2.18 Å", "relative_energy_kj_per_mol": 0.0}
{"conformer": "2", "shape": "O4-C5-Si6-C7 72°; O4-C5-S10-N11 -169°; C5-S10-N11-H36 -133°; N14-C15-C16-O17 105°; C15-C16-N18-C19 180°; C2 on C3 equatorial; Si6 on C5 equatorial; S10 on C5 axial; C16 on C15 equatorial; F24 on C23 equatorial", "relative_energy_kj_per_mol": 6.6}
{"conformer": "3", "shape": "O4-C5-Si6-C7 163°; O4-C5-S10-N11 44°; C5-S10-N11-H36 -66°; N14-C15-C16-O17 113°; C15-C16-N18-C19 -178°; C2 on C3 equatorial; Si6 on C5 equatorial; S10 on C5 axial; C16 on C15 equatorial; F24 on C23 equatorial; hydrogen bond N14-H···N22 2.22 Å", "relative_energy_kj_per_mol": 9.8}
{"conformer": "4", "shape": "O4-C5-Si6-C7 77°; O4-C5-S10-N11 -177°; C5-S10-N11-H36 94°; N14-C15-C16-O17 -124°; C15-C16-N18-C19 177°; C2 on C3 equatorial; Si6 on C5 equatorial; S10 on C5 axial; C16 on C15 equatorial; F24 on C23 equatorial; hydrogen bond N14-H···N22 2.12 Å", "relative_energy_kj_per_mol": 13.7}
{"conformer": "5", "shape": "O4-C5-Si6-C7 167°; O4-C5-S10-N11 45°; C5-S10-N11-H36 123°; N14-C15-C16-O17 -127°; C15-C16-N18-C19 177°; C2 on C3 equatorial; Si6 on C5 equatorial; S10 on C5 axial; C16 on C15 equatorial; F24 on C23 equatorial; hydrogen bond N14-H···N22 2.09 Å", "relative_energy_kj_per_mol": 15.0}

**C#C[C@H]1O[C@@]([Si](C)(C)C)(S(N)(=O)=O)N[C@H](C(=O)n2ccnn2)[C@H]1F**

{"conformer": "1", "shape": "O4-C5-Si6-C7 -164°; O4-C5-S10-N11 -32°; C5-S10-N11-H36 67°; N14-C15-C16-O17 -112°; C15-C16-N18-C19 176°; C2 on C3 axial; Si6 on C5 equatorial; S10 on C5 axial; C16 on C15 equatorial; F24 on C23 equatorial; hydrogen bond N14-H···N22 2.20 Å", "relative_energy_kj_per_mol": 0.0}
{"conformer": "2", "shape": "O4-C5-Si6-C7 -44°; O4-C5-S10-N11 89°; C5-S10-N11-H36 120°; N14-C15-C16-O17 -106°; C15-C16-N18-C19 -179°; C2 on C3 axial; Si6 on C5 equatorial; S10 on C5 axial; C16 on C15 equatorial; F24 on C23 equatorial", "relative_energy_kj_per_mol": 2.4}
{"conformer": "3", "shape": "O4-C5-Si6-C7 -164°; O4-C5-S10-N11 -35°; C5-S10-N11-H36 -134°; N14-C15-C16-O17 -112°; C15-C16-N18-C19 177°; C2 on C3 axial; Si6 on C5 equatorial; S10 on C5 axial; C16 on C15 equatorial; F24 on C23 equatorial; hydrogen bond N14-H···N22 2.22 Å", "relative_energy_kj_per_mol": 5.7}
{"conformer": "4", "shape": "O4-C5-Si6-C7 -73°; O4-C5-S10-N11 167°; C5-S10-N11-H36 130°; N14-C15-C16-O17 -111°; C15-C16-N18-C19 179°; hydrogen bond N11-H···N22 2.28 Å", "relative_energy_kj_per_mol": 8.4}
{"conformer": "5", "shape": "O4-C5-Si6-C7 49°; O4-C5-S10-N11 174°; C5-S10-N11-H36 126°; N14-C15-C16-O17 -105°; C15-C16-N18-C19 179°", "relative_energy_kj_per_mol": 10.1}